Bonds broken and formed (computed, gas phase, 298.15 K, bond dissociation enthalpies in kcal/mol, ±0.5 kcal/mol)

O=[N+]([O-])C1=CCC1 + Br -> BrC1=CCC1 + O=[NH+][O-]
Broken: C-N in O=[N+]([O-])C1=CCC1 73.3, Br-H in Br 87.2
Formed: C-Br in BrC1=CCC1 83.9, N-H in O=[NH+][O-] 70.4
ΔH = 160.5 - 154.3 = 6.2 kcal/mol

O=[N+]([O-])C1C=CC1 + CCl -> C[N+](=O)[O-] + ClC1C=CC1
Broken: N-C in O=[N+]([O-])C1C=CC1 52.7, C-Cl in CCl 83.6
Formed: N-C in C[N+](=O)[O-] 60.5, C-Cl in ClC1C=CC1 76.5
ΔH = 136.3 - 137.0 = -0.7 kcal/mol